Computed isomers of C5H4F3NS (gas phase, 298.15 K, ±1.9 kJ/mol):

isomer,ΔH relative to the lowest isomer listed (kJ/mol)
Cc1nc(C(F)(F)F)cs1,0
Cc1ncc(C(F)(F)F)s1,8
Nc1cscc1C(F)(F)F,15
Cc1csc(C(F)(F)F)n1,16
Nc1sccc1C(F)(F)F,19
Nc1ccc(C(F)(F)F)s1,28
N#CCC(=S)CC(F)(F)F,81
C=C[C@@H](SC#N)C(F)(F)F,121